# Electron affinities of radicals (calculated, gas phase, 298.15 K, from a machine-learned potential, ±3 kJ/mol)

radical: anion; electron affinity (kJ/mol)
- Cc1nc2c(o1)C[C]2C(N)=O: Cc1nc2c(o1)C[C-]2C(N)=O; 162.8
- Cc1nc2c(o1)CC2C([NH])=O: Cc1nc2c(o1)CC2C([NH-])=O; 292.4
- Cc1nc2c(o1)CSC(C(F)F)C2[O]: Cc1nc2c(o1)CSC(C(F)F)C2[O-]; 265.3
- CC1=C(CNc2nccc3ccccc23)[N]C=N1: Cc1nc[n-]c1CNc1nccc2ccccc12; 264.3
- Cc1nc[nH]c1C[N]c1nccc2ccccc12: Cc1nc[nH]c1C[N-]c1nccc2ccccc12; 262.6
- Cc1ncc(C([NH])=O)cc1N=CC1CC(O)C1: Cc1ncc(C([NH-])=O)cc1N=CC1CC(O)C1; 324.4
- Cc1ncc(C(N)=O)cc1N=CC1CC([O])C1: Cc1ncc(C(N)=O)cc1N=CC1CC([O-])C1; 280.2